Enthalpies of homolysis (computed, isolated molecules, 298.15 K, machine-learned potential, ±0.4 kcal/mol)

CCC1C2C=CC21

bond	radicals formed	enthalpy of homolysis (kcal/mol)
C-H	CCC1[C]2C=CC21 + hydrogen atom, [H]	112.0
C-H	CCC1C2[C]=CC21 + hydrogen atom, [H]	109.6
C-H	CC[C]1C2C=CC12 + hydrogen atom, [H]	104.6
C-H	[CH2]CC1C2C=CC21 + hydrogen atom, [H]	101.5
C-H	C[CH]C1C2C=CC12 + hydrogen atom, [H]	96.3
C-C	ethyl radical, [CH2]C + [CH]1C2C=CC12	96.1
C-C	methyl radical, [CH3] + [CH2]C1C2C=CC12	86.4

COC(=O)C1C2C=CC21

bond	radicals formed	enthalpy of homolysis (kcal/mol)
C-H	COC(=O)C1[C]2C=CC21 + hydrogen atom, [H]	113.7
C-H	COC(=O)C1C2[C]=CC21 + hydrogen atom, [H]	110.6
C-H	COC(=O)[C]1C2C=CC12 + hydrogen atom, [H]	103.9
C-C	CO[C]=O + [CH]1C2C=CC12	100.3
C-O	methoxy radical, C[O] + O=[C]C1C2C=CC12	100.2
C-H	[CH2]OC(=O)C1C2C=CC21 + hydrogen atom, [H]	99.4
C-O	methyl radical, [CH3] + [O]C(=O)C1C2C=CC21	88.3

ClC1C2C=CC12

bond	radicals formed	enthalpy of homolysis (kcal/mol)
C-H	ClC1[C]2C=CC21 + hydrogen atom, [H]	112.3
C-H	ClC1C2[C]=CC12 + hydrogen atom, [H]	110.6
C-H	Cl[C]1C2C=CC12 + hydrogen atom, [H]	103.3
C-Cl	chlorine atom, [Cl] + [CH]1C2C=CC12	90.5

ClCC1C2C=CC21

bond	radicals formed	enthalpy of homolysis (kcal/mol)
C-H	ClCC1[C]2C=CC21 + hydrogen atom, [H]	112.0
C-H	ClCC1C2[C]=CC21 + hydrogen atom, [H]	110.4
C-H	ClC[C]1C2C=CC12 + hydrogen atom, [H]	103.4
C-C	[CH2]Cl + [CH]1C2C=CC12	95.3
C-H	Cl[CH]C1C2C=CC12 + hydrogen atom, [H]	94.9
C-Cl	chlorine atom, [Cl] + [CH2]C1C2C=CC12	81.0